## Enthalpies of homolysis (computed, gas phase, 298.15 K, some bonds left out, from a machine-learned potential, ±0.5 kcal/mol)

### CSCNCC(=O)O

bond: radicals formed | enthalpy of homolysis (kcal/mol)
- C-O: CSCNC[C]=O + [OH] | 109.4
- N-H: CSC[N]CC(=O)O + [H] | 97.2
- C-H: [CH2]SCNCC(=O)O + [H] | 95.4
- C-H: CS[CH]NCC(=O)O + [H] | 92.0
- C-C: [CH2]NCSC + O=[C]O | 86.9
- C-H: CSCN[CH]C(=O)O + [H] | 82.0
- C-N: CSC[NH] + [CH2]C(=O)O | 80.5
- C-N: [CH2]SC + [NH]CC(=O)O | 77.8
- C-S: [CH3] + O=C(O)CNC[S] | 74.7
- C-S: C[S] + [CH2]NCC(=O)O | 68.1

### CC(O)C(O)C(N)=O

- N-H: CC(O)C(O)C([NH])=O + [H] | 113.9
- O-H: CC([O])C(O)C(N)=O + [H] | 106.4
- O-H: CC(O)C([O])C(N)=O + [H] | 105.4
- C-N: CC(O)C(O)[C]=O + [NH2] | 103.2
- C-H: [CH2]C(O)C(O)C(N)=O + [H] | 102.4
- C-O: C[CH]C(O)C(N)=O + [OH] | 98.4
- C-H: C[C](O)C(O)C(N)=O + [H] | 94.7
- C-O: CC(O)[CH]C(N)=O + [OH] | 93.4
- C-C: [CH3] + NC(=O)C(O)[CH]O | 88.0
- C-C: CC(O)[CH]O + N[C]=O | 87.7
- C-H: CC(O)[C](O)C(N)=O + [H] | 86.0
- C-C: C[CH]O + NC(=O)[CH]O | 75.8

### NC(=O)CC=Cc1cccc(Cl)c1

- C-C: [CH]=CCC(N)=O + Clc1c[c]ccc1 | 117.4
- C-H: NC(=O)CC=Cc1cc[c]c(Cl)c1 + [H] | 114.9
- C-H: NC(=O)CC=Cc1[c]c(Cl)ccc1 + [H] | 113.8
- C-H: NC(=O)CC=Cc1c[c]cc(Cl)c1 + [H] | 113.0
- C-H: NC(=O)CC=Cc1[c]ccc(Cl)c1 + [H] | 112.8
- N-H: [NH]C(=O)CC=Cc1cccc(Cl)c1 + [H] | 112.6
- C-H: NC(=O)C[C]=Cc1cccc(Cl)c1 + [H] | 108.2
- C-H: NC(=O)CC=[C]c1cccc(Cl)c1 + [H] | 104.8
- C-N: [NH2] + O=[C]CC=Cc1cccc(Cl)c1 | 99.1
- C-C: [CH2]C(N)=O + [CH]=Cc1cccc(Cl)c1 | 98.0
- C-Cl: NC(=O)CC=Cc1c[c]ccc1 + [Cl] | 96.8
- C-H: NC(=O)[CH]C=Cc1cccc(Cl)c1 + [H] | 78.1
- C-C: N[C]=O + [CH2]C=Cc1cccc(Cl)c1 | 68.3